Conformers (computed, isolated molecules, atoms numbered as in the SMILES, hydrogens last, ±0.1 kcal/mol)

C[C@H]1N[C@H]2CCOC[C@H](O/C=C/n3ncnn3)C[C@@H]2S1

{"conformer": "1", "shape": "C8-C9-O10-C11 158°; C9-O10-C11-C12 2°; C11-C12-N13-N14 -2°", "relative_energy_kcal_per_mol": 0.00}
{"conformer": "2", "shape": "C8-C9-O10-C11 158°; C9-O10-C11-C12 1°; C11-C12-N13-N14 178°", "relative_energy_kcal_per_mol": 0.28}
{"conformer": "3", "shape": "C8-C9-O10-C11 161°; C9-O10-C11-C12 169°; C11-C12-N13-N14 1°", "relative_energy_kcal_per_mol": 0.32}
{"conformer": "4", "shape": "C8-C9-O10-C11 158°; C9-O10-C11-C12 3°; C11-C12-N13-N14 179°", "relative_energy_kcal_per_mol": 0.70}
{"conformer": "5", "shape": "C8-C9-O10-C11 156°; C9-O10-C11-C12 0°; C11-C12-N13-N14 -1°", "relative_energy_kcal_per_mol": 0.87}

C[C@H]1N[C@@H]2CCOC[C@@H](O/C=C/n3ncnn3)C[C@H]2S1

{"conformer": "1", "shape": "C8-C9-O10-C11 -79°; C9-O10-C11-C12 2°; C11-C12-N13-N14 4°", "relative_energy_kcal_per_mol": 0.00}
{"conformer": "2", "shape": "C8-C9-O10-C11 -156°; C9-O10-C11-C12 2°; C11-C12-N13-N14 1°", "relative_energy_kcal_per_mol": 0.15}
{"conformer": "3", "shape": "C8-C9-O10-C11 -160°; C9-O10-C11-C12 -163°; C11-C12-N13-N14 0°", "relative_energy_kcal_per_mol": 0.27}
{"conformer": "4", "shape": "C8-C9-O10-C11 -162°; C9-O10-C11-C12 -159°; C11-C12-N13-N14 3°", "relative_energy_kcal_per_mol": 0.29}
{"conformer": "5", "shape": "C8-C9-O10-C11 -80°; C9-O10-C11-C12 1°; C11-C12-N13-N14 178°", "relative_energy_kcal_per_mol": 0.34}

NC(=O)NC(=O)Nc1ccco1

{"conformer": "1", "shape": "H13-N1-C2-O3 2°; N1-C2-N4-C5 2°; C2-N4-C5-O6 0°; N4-C5-N7-C8 14°; C5-N7-C8-C9 -86°; hydrogen bond N1-H···O6 1.92 Å", "relative_energy_kcal_per_mol": 0.00}
{"conformer": "2", "shape": "H13-N1-C2-O3 -159°; N1-C2-N4-C5 178°; C2-N4-C5-O6 -178°; N4-C5-N7-C8 180°; C5-N7-C8-C9 1°; hydrogen bond N7-H···O3 1.86 Å", "relative_energy_kcal_per_mol": 0.23}
{"conformer": "3", "shape": "H13-N1-C2-O3 0°; N1-C2-N4-C5 0°; C2-N4-C5-O6 0°; N4-C5-N7-C8 -179°; C5-N7-C8-C9 -1°; hydrogen bond N1-H···O6 1.93 Å", "relative_energy_kcal_per_mol": 1.25}
{"conformer": "4", "shape": "H13-N1-C2-O3 -179°; N1-C2-N4-C5 -1°; C2-N4-C5-O6 0°; N4-C5-N7-C8 -2°; C5-N7-C8-C9 -178°; hydrogen bond N1-H···O6 1.91 Å", "relative_energy_kcal_per_mol": 1.74}
{"conformer": "5", "shape": "H13-N1-C2-O3 -13°; N1-C2-N4-C5 178°; C2-N4-C5-O6 -178°; N4-C5-N7-C8 -180°; C5-N7-C8-C9 179°; hydrogen bond N7-H···O3 1.82 Å", "relative_energy_kcal_per_mol": 4.82}

CC(C)(C)[C@H]1CCCC[C@H](Cl)CC1

{"conformer": "1", "shape": "C1-C2-C5-C6 -178°", "relative_energy_kcal_per_mol": 0.00}
{"conformer": "2", "shape": "C1-C2-C5-C6 -62°", "relative_energy_kcal_per_mol": 1.87}
{"conformer": "3", "shape": "C1-C2-C5-C6 57°", "relative_energy_kcal_per_mol": 1.89}
{"conformer": "4", "shape": "C1-C2-C5-C6 -63°", "relative_energy_kcal_per_mol": 3.16}

OCCc1ncn(C(F)F)n1

{"conformer": "1", "shape": "H12-O1-C2-C3 54°; O1-C2-C3-C4 -69°; C2-C3-C4-N5 42°; C6-N7-C8-F9 57°; hydrogen bond O1-H···N5 2.09 Å", "relative_energy_kcal_per_mol": 0.00}
{"conformer": "2", "shape": "H12-O1-C2-C3 65°; O1-C2-C3-C4 -65°; C2-C3-C4-N5 -169°; C6-N7-C8-F9 77°; hydrogen bond O1-H···N11 2.17 Å", "relative_energy_kcal_per_mol": 0.81}
{"conformer": "3", "shape": "H12-O1-C2-C3 -65°; O1-C2-C3-C4 66°; C2-C3-C4-N5 167°; C6-N7-C8-F9 35°; hydrogen bond O1-H···N11 2.17 Å", "relative_energy_kcal_per_mol": 0.83}
{"conformer": "4", "shape": "H12-O1-C2-C3 -54°; O1-C2-C3-C4 69°; C2-C3-C4-N5 -43°; C6-N7-C8-F9 -121°; hydrogen bond O1-H···N5 2.09 Å", "relative_energy_kcal_per_mol": 1.92}
{"conformer": "5", "shape": "H12-O1-C2-C3 178°; O1-C2-C3-C4 -178°; C2-C3-C4-N5 68°; C6-N7-C8-F9 56°", "relative_energy_kcal_per_mol": 2.64}

COC(=O)[C@H](Cc1ccc(C)cc1)C(=O)O

{"conformer": "1", "shape": "C1-O2-C3-O4 4°; O2-C3-C5-C6 -154°; C3-C5-C6-C7 69°; C5-C6-C7-C8 81°; C3-C5-C14-O15 8°", "relative_energy_kcal_per_mol": 0.00}
{"conformer": "2", "shape": "C1-O2-C3-O4 0°; O2-C3-C5-C6 62°; C3-C5-C6-C7 55°; C5-C6-C7-C8 79°; C3-C5-C14-O15 134°", "relative_energy_kcal_per_mol": 0.28}
{"conformer": "3", "shape": "C1-O2-C3-O4 0°; O2-C3-C5-C6 -79°; C3-C5-C6-C7 166°; C5-C6-C7-C8 -85°; C3-C5-C14-O15 102°", "relative_energy_kcal_per_mol": 0.32}
{"conformer": "4", "shape": "C1-O2-C3-O4 1°; O2-C3-C5-C6 168°; C3-C5-C6-C7 177°; C5-C6-C7-C8 100°; C3-C5-C14-O15 -117°", "relative_energy_kcal_per_mol": 0.56}
{"conformer": "5", "shape": "C1-O2-C3-O4 -2°; O2-C3-C5-C6 44°; C3-C5-C6-C7 59°; C5-C6-C7-C8 76°; C3-C5-C14-O15 6°", "relative_energy_kcal_per_mol": 0.83}